Calculated reaction thermochemistry (gas phase, 298.15 K, ±3 kJ/mol)

reaction: heat of reaction (kJ/mol); ΔG (kJ/mol)
- Cc1ccc(C=CC#N)cc1 + [H][H] (hydrogen) = Cc1ccc(CCC#N)cc1: -107.4; -71.7
- Cc1ccc(C=CC#N)cc1 + ClCl (chlorine) = Cc1ccc(C=CC#N)c(Cl)c1 + Cl (hydrogen chloride): -118.2; -115.6
- Cc1ccc(C=CC#N)cc1 + O (water) = Cc1ccc(CC(O)C#N)cc1: -18.0; 31.1
- Cc1ccc(C=CC#N)cc1 + Br (hydrogen bromide) = Cc1ccc(C(Br)CC#N)cc1: -49.2; -2.8
- Cc1ccc(C=CC#N)cc1 + ClCl (chlorine) = Cc1ccc(C=CC#N)cc1Cl + Cl (hydrogen chloride): -124.1; -119.4
- Cc1ccc(C=CC#N)cc1 + Cl (hydrogen chloride) = Cc1ccc(CC(Cl)C#N)cc1: -24.9; 20.6
- Cc1ccc(C=CC#N)cc1 + O[N+](=O)[O-] (nitric acid) = Cc1ccc(C=CC#N)c([N+](=O)[O-])c1 + O (water): -108.6; -99.8
- Cc1ccc(C=CC#N)cc1 + BrBr (bromine) = Cc1ccc(C(Br)C(Br)C#N)cc1: -73.4; -23.2
- N#CC=CC(F)(F)F + Br (hydrogen bromide) = N#CC(Br)CC(F)(F)F: -54.3; -8.3
- N#CC=CC(F)(F)F + C (methane) = C=CC#N (acrylonitrile) + CC(F)(F)F: -12.8; -16.9
- N#CC=CC(F)(F)F + O (water) = N#CCC(O)C(F)(F)F: -50.4; -2.9
- N#CC=CC(F)(F)F + [H][H] (hydrogen) = N#CCCC(F)(F)F: -141.9; -105.6
- N#CC=CC(F)(F)F + C=CC=C (1,3-butadiene) = N#CC1CC=CCC1C(F)(F)F: -180.7; -116.7
- N#CC=CC(F)(F)F + O (water) = NC(=O)C=CC(F)(F)F: -83.7; -37.9
- N#CC=CC(F)(F)F + Br (hydrogen bromide) = N#CCC(Br)C(F)(F)F: -61.2; -15.2
- N#CC=CC(F)(F)F + O (water) = N#CC(O)CC(F)(F)F: -37.6; 10.5